## Enthalpies of isomers (computed, gas phase, 298.15 K)

### C5H9NO4 (±0.5 kcal/mol)

| isomer | relative enthalpy (kcal/mol) |
| --- | --- |
| COC(=O)CN(C=O)CO | 0.0 |
| COCN(C=O)CC(=O)O | 1.3 |
| COC(=O)C[C@H](CO)N=O | 56.7 |
| CC(=O)C[C@H](C)O[N+](=O)[O-] | 89.2 |

### C11H11NO (±0.2 kcal/mol)

| isomer | relative enthalpy (kcal/mol) |
| --- | --- |
| C#CCC/C(O)=C/c1ccncc1 | 0.0 |
| C#CCC/C(O)=C\c1ccncc1 | 2.4 |

### C9H6F3NO4 (±0.3 kcal/mol)

| isomer | relative enthalpy (kcal/mol) |
| --- | --- |
| O=C1NC(=O)[C@H](c2ccco2)[C@H]1OC(F)(F)F | 0.0 |
| O=C1NC(=O)[C@H](c2ccco2)[C@@H]1OC(F)(F)F | 1.0 |

### C5H10N2O2S (±0.2 kcal/mol)

| isomer | relative enthalpy (kcal/mol) |
| --- | --- |
| CO/C(CC(N)=O)=N/CS | 0.0 |
| CO/C(CC(N)=O)=N\CS | 2.4 |

### C11H11F2NO3 (±0.7 kcal/mol)

| isomer | relative enthalpy (kcal/mol) |
| --- | --- |
| CC(=O)Nc1ccc(F)c(C(=O)CCO)c1F | 0.0 |
| COc1ccc(/C=N/OC(=O)CC(F)F)cc1 | 37.8 |

### C10H10N2 (±0.2 kcal/mol)

| isomer | relative enthalpy (kcal/mol) |
| --- | --- |
| C/N=C(\C#N)Cc1ccccc1 | 0.0 |
| C/N=C(/C#N)Cc1ccccc1 | 3.9 |

### C7H14FN (±0.4 kcal/mol)

| isomer | relative enthalpy (kcal/mol) |
| --- | --- |
| CC(C)(C)C(=N)CCF | 0.0 |
| CC(C)(C)[C@H]1N[C@@H]1CF | 16.8 |

### C11H20N2O2 (±0.7 kcal/mol)

| isomer | relative enthalpy (kcal/mol) |
| --- | --- |
| CC(=O)N[C@H]1CCN(C(C)(C)C)C(=O)C1 | 0.0 |
| C[C@]12CCC[C@H]1N[C@H](C(=O)O)[C@H](CN)C2 | 6.6 |
| COC(=O)N1C[C@H]2CCNC[C@@H]2C[C@H]1C | 11.4 |
| COC(=O)[C@H]1CN[C@H](C)[C@H]2NCCC[C@@H]21 | 17.4 |
| CCO[C@H]1NCC[C@H]2CCCN(C=O)[C@H]21 | 23.0 |
| NC[C@H]1CC[C@@H](CC(=O)[C@H]2CCNC2)O1 | 37.4 |
| O=C(NC1CCC1)[C@H]1CCCC[C@H]1NO | 60.3 |
| CO[C@]1(/C=N/O)C[C@H]2CCCCC[C@H]2N1 | 68.2 |